Conformers, calculated (isolated molecules, atoms numbered as in the SMILES, hydrogens last, ±0.004 eV)

CN[C@@H]1NC[C@@H](C[C@@H](C)O)[C@]1(C)N(C)C

| conformer | shape | energy above the lowest (eV) |
| --- | --- | --- |
| 1 | C1-N2-C3-N4 -64°; C5-C6-C7-C8 -173°; C6-C7-C8-C9 169°; C7-C8-O10-H31 56°; C6-C11-N13-C14 -177°; hydrogen bond O10-H···N13 1.83 Å | 0.000 |
| 2 | C1-N2-C3-N4 -87°; C5-C6-C7-C8 -72°; C6-C7-C8-C9 172°; C7-C8-O10-H31 -73°; C6-C11-N13-C14 180°; hydrogen bond N2-H···N13 2.16 Å | 0.078 |
| 3 | C1-N2-C3-N4 39°; C5-C6-C7-C8 -171°; C6-C7-C8-C9 169°; C7-C8-O10-H31 55°; C6-C11-N13-C14 -49°; hydrogen bond O10-H···N13 1.84 Å | 0.125 |
| 4 | C1-N2-C3-N4 53°; C5-C6-C7-C8 -171°; C6-C7-C8-C9 169°; C7-C8-O10-H31 54°; C6-C11-N13-C14 -48°; hydrogen bond O10-H···N13 1.85 Å | 0.188 |
| 5 | C1-N2-C3-N4 -66°; C5-C6-C7-C8 -70°; C6-C7-C8-C9 175°; C7-C8-O10-H31 -71°; C6-C11-N13-C14 -34° | 0.239 |

CN[C@@H]1NC[C@@H](C[C@H](C)O)[C@@]1(C)N(C)C

| conformer | shape | energy above the lowest (eV) |
| --- | --- | --- |
| 1 | C1-N2-C3-N4 -69°; C5-C6-C7-C8 62°; C6-C7-C8-C9 -160°; C7-C8-O10-H31 -22°; C6-C11-N13-C14 -67°; hydrogen bond O10-H···N13 1.83 Å | 0.000 |
| 2 | C1-N2-C3-N4 -66°; C5-C6-C7-C8 -91°; C6-C7-C8-C9 -178°; C7-C8-O10-H31 178°; C6-C11-N13-C14 -64° | 0.138 |
| 3 | C1-N2-C3-N4 -62°; C5-C6-C7-C8 -164°; C6-C7-C8-C9 62°; C7-C8-O10-H31 -8°; C6-C11-N13-C14 -162°; hydrogen bond O10-H···N13 1.83 Å | 0.155 |
| 4 | C1-N2-C3-N4 -67°; C5-C6-C7-C8 -162°; C6-C7-C8-C9 174°; C7-C8-O10-H31 68°; C6-C11-N13-C14 -72° | 0.187 |
| 5 | C1-N2-C3-N4 -64°; C5-C6-C7-C8 66°; C6-C7-C8-C9 -163°; C7-C8-O10-H31 -51°; C6-C11-N13-C14 65°; hydrogen bond O10-H···N13 1.81 Å | 0.207 |

CN[C@@H]1NC[C@@H](C[C@H](C)O)[C@]1(C)N(C)C

| conformer | shape | energy above the lowest (eV) |
| --- | --- | --- |
| 1 | C1-N2-C3-N4 -64°; C5-C6-C7-C8 -172°; C6-C7-C8-C9 62°; C7-C8-O10-H31 52°; C6-C11-N13-C14 -57°; hydrogen bond O10-H···N13 1.83 Å | 0.000 |
| 2 | C1-N2-C3-N4 -65°; C5-C6-C7-C8 -79°; C6-C7-C8-C9 -176°; C7-C8-O10-H31 177°; C6-C11-N13-C14 -38° | 0.090 |
| 3 | C1-N2-C3-N4 -80°; C5-C6-C7-C8 -169°; C6-C7-C8-C9 -178°; C7-C8-O10-H31 63°; C6-C11-N13-C14 -177°; hydrogen bond N2-H···N13 2.15 Å | 0.115 |
| 4 | C1-N2-C3-N4 -90°; C5-C6-C7-C8 -162°; C6-C7-C8-C9 -179°; C7-C8-O10-H31 67°; C6-C11-N13-C14 -56° | 0.118 |
| 5 | C1-N2-C3-N4 -113°; C5-C6-C7-C8 -58°; C6-C7-C8-C9 -61°; C7-C8-O10-H31 64°; C6-C11-N13-C14 72°; hydrogen bond N2-H···N13 2.19 Å | 0.134 |

CN[C@@H]1NC[C@@H](N)[C@H]1Cl

| conformer | shape | energy above the lowest (eV) |
| --- | --- | --- |
| 1 | C1-N2-C3-N4 -157°; C5-C6-N7-H19 70° | 0.000 |
| 2 | C1-N2-C3-N4 -159°; C5-C6-N7-H19 -65° | 0.032 |
| 3 | C1-N2-C3-N4 -66°; C5-C6-N7-H19 69° | 0.044 |
| 4 | C1-N2-C3-N4 -169°; C5-C6-N7-H19 164° | 0.047 |
| 5 | C1-N2-C3-N4 -169°; C5-C6-N7-H19 174° | 0.111 |

CN[C@@H]1NC[C@H](N)[C@H]1Cl

| conformer | shape | energy above the lowest (eV) |
| --- | --- | --- |
| 1 | C1-N2-C3-N4 -76°; C5-C6-N7-H19 178° | 0.000 |
| 2 | C1-N2-C3-N4 -168°; C5-C6-N7-H19 -63° | 0.006 |
| 3 | C1-N2-C3-N4 68°; C5-C6-N7-H19 -63° | 0.010 |
| 4 | C1-N2-C3-N4 -176°; C5-C6-N7-H19 -174° | 0.052 |
| 5 | C1-N2-C3-N4 -166°; C5-C6-N7-H19 -72° | 0.060 |

CN[C@@H]1NC[C@@H](P(C)C)[C@H]1[Si](C)(C)C

| conformer | shape | energy above the lowest (eV) |
| --- | --- | --- |
| 1 | C1-N2-C3-N4 -161°; C5-C6-P7-C8 -167°; C6-C10-Si11-C12 168° | 0.000 |
| 2 | C1-N2-C3-N4 -60°; C5-C6-P7-C8 -168°; C6-C10-Si11-C12 170° | 0.002 |
| 3 | C1-N2-C3-N4 55°; C5-C6-P7-C8 -67°; C6-C10-Si11-C12 -156° | 0.047 |
| 4 | C1-N2-C3-N4 -60°; C5-C6-P7-C8 -61°; C6-C10-Si11-C12 173° | 0.068 |
| 5 | C1-N2-C3-N4 -72°; C5-C6-P7-C8 -160°; C6-C10-Si11-C12 -64° | 0.101 |